Electron affinities of radicals (calculated, gas phase, 298.15 K, machine-learned potential, ±0.4 kcal/mol):

radical	anion	electron affinity (kcal/mol)
C=CCC(C)(C)C[O]	C=CCC(C)(C)C[O-]	47.5
C=CC=CCC[NH]	C=CC=CCC[NH-]	21.3
[CH2]S(=O)(=O)C(F)Cl	[CH2-]S(=O)(=O)C(F)Cl	66.6
CS(=O)(=O)[C](F)Cl	CS(=O)(=O)[C-](F)Cl	58.9